**Weakest bonds of unstable molecules, computed (gas phase, 298.15 K, from a machine-learned potential, ±0.02 eV)**

molecule: weakest bond; bond dissociation enthalpy (eV)
CC(C#N)OO: O-O; 2.012
O=C(Cc1ccc(Cl)cc1)OO: O-O; 1.989